Computed vibrations of O=[N+]([O-])[C@H]1CCCC[C@@H]1CO, C7H13NO3 (isolated molecules, harmonic)

Frequencies (harmonic, cm-1): 27, 78, 109, 147, 185, 222, 252, 293, 296, 341, 384, 429, 496, 517, 637, 723, 752, 808, 853, 875, 894, 921, 939, 987, 1009, 1022, 1071, 1089, 1122, 1130, 1146, 1178, 1222, 1238, 1275, 1279, 1290, 1328, 1333, 1350, 1375, 1378, 1389, 1392, 1412, 1421, 1451, 1494, 1494, 1502, 1512, 1533, 1606, 3011, 3025, 3032, 3040, 3043, 3053, 3055, 3083, 3087, 3092, 3096, 3127, 3866
Zero-point energy: 543.2 kJ/mol
Entropy at 298.15 K (vibrations below 60 cm^-1 counted as 60): 425.8 J/(mol K)
Rotational constants (GHz): 1.367, 1.018, 0.710